Geometry, calculated (isolated molecules, Å, at the energy minimum)

CN[C@@H](C[C@@H]1CCC[C@H]([Si](C)(C)C)C1)CN1CC[C@@H]2CNCC[C@@H]21, C20H41N3Si

Rotational constants (GHz): 0.339, 0.098, 0.090

65
C20H41N3Si
C 2.700 -0.822 -2.421
N 2.788 -0.189 -1.115
C 1.603 -0.393 -0.279
C 1.548 -1.807 0.313
C 0.283 -2.191 1.082
C 0.364 -3.650 1.524
C -0.880 -4.087 2.287
C -2.137 -3.858 1.454
C -2.258 -2.397 1.007
Si -3.814 -2.069 -0.002
C -3.781 -3.084 -1.574
C -3.901 -0.252 -0.439
C -5.321 -2.533 1.004
C -0.988 -1.955 0.266
C 1.538 0.668 0.814
N 1.167 1.987 0.345
C 0.566 2.812 1.399
C 0.873 4.241 0.980
C 2.306 4.087 0.480
C 2.913 5.266 -0.281
N 2.484 5.415 -1.666
C 2.658 4.162 -2.394
C 1.856 3.019 -1.787
C 2.224 2.779 -0.324
H 1.911 -0.336 -2.996
H 3.638 -0.679 -2.955
H 2.482 -1.897 -2.397
H 3.600 -0.541 -0.622
H 0.741 -0.230 -0.930
H 1.675 -2.524 -0.503
H 2.415 -1.935 0.972
H 0.212 -1.580 1.989
H 1.259 -3.801 2.133
H 0.479 -4.279 0.634
H -0.957 -3.512 3.215
H -0.799 -5.139 2.570
H -2.095 -4.504 0.569
H -3.021 -4.158 2.021
H -2.342 -1.778 1.913
H -2.923 -2.827 -2.198
H -4.682 -2.908 -2.164
H -3.730 -4.153 -1.360
H -4.824 -0.026 -0.975
H -3.067 0.052 -1.073
H -3.880 0.369 0.459
H -5.329 -3.595 1.251
H -5.358 -1.971 1.939
H -6.237 -2.315 0.451
H -1.067 -0.899 0.000
H -0.900 -2.510 -0.678
H 2.500 0.676 1.360
H 0.775 0.368 1.535
H -0.500 2.598 1.488
H 1.032 2.618 2.377
H 0.207 4.556 0.174
H 0.781 4.950 1.802
H 2.932 3.903 1.360
H 2.704 6.196 0.251
H 4.000 5.150 -0.299
H 1.506 5.678 -1.693
H 3.726 3.926 -2.385
H 2.376 4.319 -3.436
H 2.002 2.088 -2.338
H 0.793 3.266 -1.843
H 3.172 2.238 -0.290

CN[C@@H](C[C@@H]1CCC[C@H]([Si](C)(C)C)C1)CN1CC[C@@H]2CNCC[C@H]21, C20H41N3Si

Rotational constants (GHz): 0.493, 0.080, 0.073

65
C20H41N3Si
C 2.479 0.220 -0.461
N 1.178 -0.133 0.085
C 0.192 0.943 -0.010
C -1.226 0.369 0.046
C -1.783 -0.069 -1.307
C -3.226 -0.546 -1.162
C -3.827 -0.958 -2.500
C -2.980 -2.035 -3.171
C -1.525 -1.583 -3.338
Si -0.440 -2.873 -4.173
C 1.308 -2.217 -4.301
C -0.433 -4.455 -3.173
C -1.092 -3.230 -5.892
C -0.942 -1.147 -1.987
C 0.450 2.045 1.030
N 0.533 1.539 2.390
C -0.763 1.368 3.062
C -0.452 1.401 4.575
C 1.032 1.772 4.638
C 1.501 2.696 5.755
N 2.643 3.484 5.268
C 3.507 2.728 4.362
C 2.781 2.520 3.022
C 1.283 2.413 3.287
H 2.393 0.343 -1.542
H 3.178 -0.594 -0.275
H 2.915 1.141 -0.052
H 1.280 -0.341 1.073
H 0.321 1.412 -0.994
H -1.907 1.117 0.463
H -1.233 -0.486 0.729
H -1.789 0.811 -1.966
H -3.243 -1.404 -0.480
H -3.831 0.237 -0.698
H -3.877 -0.083 -3.156
H -4.851 -1.311 -2.363
H -3.008 -2.939 -2.553
H -3.414 -2.302 -4.138
H -1.525 -0.703 -4.000
H 1.747 -2.063 -3.314
H 1.334 -1.263 -4.831
H 1.948 -2.915 -4.844
H -1.434 -4.883 -3.096
H 0.211 -5.202 -3.638
H -0.064 -4.281 -2.161
H -2.106 -3.632 -5.861
H -1.111 -2.324 -6.500
H -0.462 -3.960 -6.402
H -0.881 -2.010 -1.313
H 0.083 -0.795 -2.107
H 1.410 2.508 0.797
H -0.318 2.831 0.940
H -1.240 0.442 2.753
H -1.440 2.194 2.797
H -1.060 2.158 5.071
H -0.657 0.446 5.055
H 1.621 0.851 4.656
H 0.700 3.387 6.027
H 1.748 2.106 6.646
H 3.179 3.834 6.048
H 3.797 1.753 4.780
H 4.423 3.296 4.212
H 3.128 1.599 2.549
H 2.996 3.349 2.348
H 0.843 3.425 3.296